**Geometry, computed (gas phase, Å, at the energy minimum)**

19
C6H9NO2S
H 0.2682 1.2754 -1.8450
C 0.1780 -0.3393 0.5219
N 0.6376 -0.4883 -0.7661
H -1.8965 2.6508 1.1785
H -1.6830 1.7663 -0.3572
O 0.8445 2.1381 0.7866
O -0.2047 0.9330 2.6994
H -0.4193 -1.7684 2.0570
S -0.1006 1.1862 1.2957
H 1.3187 0.0831 -2.6245
C -0.0593 -1.5891 1.0594
C 1.0664 0.5558 -1.6802
C -1.6990 1.6811 0.7263
H 0.2215 -3.6020 0.1432
C 0.2754 -2.5309 0.0667
H -2.4293 0.9469 1.0524
C 0.7000 -1.8206 -1.0368
H 1.0533 -2.1606 -1.9947
H 1.9280 1.0823 -1.2825

Structure: Cn1cccc1S(C)(=O)=O

41
C16H17N5O2S
H 3.4971 2.3852 1.8751
H 1.8009 3.8716 0.9599
H 1.9154 -3.6612 2.2346
C 0.5344 2.9463 -1.1803
H 1.7244 -1.9687 2.7261
C 1.9933 -2.6297 1.9025
C -3.0175 -0.9186 -2.5223
C 2.6498 0.5021 1.2753
H 1.1108 2.7217 2.1056
H 3.3818 2.1882 0.1386
N -1.3120 1.7867 -1.8978
H -1.9642 0.5587 -3.1046
H -3.9032 0.9067 -1.8373
N -1.5184 0.0489 1.8259
C 0.0192 -3.2028 0.4867
H 3.0202 -2.4310 1.6027
C -2.4590 0.3231 -0.3898
H -3.1881 -0.9537 1.1646
O -2.1856 -0.3513 -3.3975
H -4.3307 -0.5428 -0.9073
C 0.2055 -1.6256 -1.0974
H 1.7223 0.3050 1.8104
S 2.5882 -0.3728 -0.3284
C 2.8561 2.0049 1.0782
H 3.4734 0.0804 1.8482
O -3.3619 -2.0639 -2.6225
C 0.5380 2.4182 0.0947
N -0.3499 2.6276 -2.1516
H 0.0587 -1.0353 -1.9865
H 1.2826 3.6658 -1.4842
C -0.4954 1.4993 0.3674
C -1.4112 1.2310 -0.6621
N -0.5709 0.9025 1.5953
N 1.1211 -2.4425 0.7666
C -2.4412 -0.2331 0.8634
C -3.5181 -0.0136 -1.3958
C 1.5566 2.8201 1.1172
C 1.2337 -1.4564 -0.1881
H -1.4327 -3.1431 -1.1545
H -0.2633 -4.0104 1.1395
C -0.5603 -2.7377 -0.6708

Structure: Cn1cccc1SCCCc1cnnc2c(CC(=O)O)cnnc12

27
C8H14N4O
H -2.1307 0.2788 3.4154
H 0.6675 -0.9457 -4.1194
N 0.2757 -0.6144 -2.0395
C 0.4625 -0.4706 2.9502
N 1.0926 1.4943 -2.0515
H -2.1793 -2.1336 1.4701
C -0.7447 -0.6109 2.0265
H 2.7737 1.9556 -4.1471
H 1.2170 -1.2171 2.7020
N -0.3305 -0.4425 0.6307
H -2.6814 0.3038 1.7336
H 0.9014 0.5193 2.8536
C 0.2320 0.6721 0.1157
C 1.7478 1.6837 -4.3774
H 0.1538 -0.6211 3.9847
H -1.4209 1.4273 2.2686
C -1.3219 -2.0158 2.1337
N 1.1842 0.9399 -3.2744
O 0.4744 1.6959 0.7296
C 0.5407 0.5248 -1.3406
H 1.1633 2.5832 -4.5464
C -1.8131 0.4200 2.3821
C 0.6958 -0.3104 -3.2510
H -0.4598 -1.2055 -0.0149
H -0.5715 -2.7638 1.8747
H 1.7230 1.0562 -5.2634
H -1.6519 -2.2034 3.1541

Structure: Cn1cnc(C(=O)NC(C)(C)C)n1

17
C5H5FN4O2
H 1.4367 -1.5909 -1.5490
H -1.8725 1.1467 1.5559
C 0.9023 -0.6530 -1.5227
H -1.1963 -0.2081 3.5892
F 1.5129 -0.2922 -3.7437
H -0.6449 -1.8390 3.1510
C -1.1187 0.5573 1.0632
N 0.4648 -0.9526 0.8324
C 0.1979 -0.3122 -0.3003
N -0.7808 0.6260 -0.2081
C -0.4219 -0.7782 3.0849
O 0.7317 2.3123 -2.1265
C 0.9201 0.0811 -2.6247
N -0.3896 -0.3745 1.6984
N 0.2977 1.3966 -2.8019
H 0.5404 -0.5789 3.5476
O -0.5799 1.4599 -3.6459

Structure: Cn1cnc(/C=C(/F)[N+](=O)[O-])n1

17
C5H5FN4O2
C -0.9101 1.2402 -0.1467
H 0.2441 -3.2964 1.7587
H 2.6921 -1.4945 -0.1502
C 0.0007 0.1211 -0.0369
F 0.6118 2.8718 -0.8982
H 1.5969 -3.6289 0.6563
H -0.0771 -3.7532 0.0740
N 1.3334 0.1490 -0.3135
C 0.5961 -3.2149 0.7346
O -2.7192 3.2650 -0.3071
N -0.4574 -1.0607 0.3700
N -1.5709 3.5426 -0.6178
N 0.6486 -1.8233 0.3493
O -1.1688 4.6311 -0.9855
C 1.6990 -1.0898 -0.0578
H -1.9430 1.0756 0.1128
C -0.5761 2.4652 -0.5418

Structure: Cn1cnc(/C=C(\F)[N+](=O)[O-])n1

16
C5H8N2O
H 2.9920 -0.8099 0.0641
N 1.1889 0.2451 0.1625
C 0.6076 1.2256 -0.5715
H -2.4073 -1.5754 0.5340
H -2.6636 0.0617 -1.7158
H 1.1810 2.0349 -0.9914
H -2.9782 0.0919 0.6616
O -2.9222 -0.7297 -1.2347
C 2.5946 0.1162 0.4735
C 0.1829 -0.6160 0.5337
C -0.9675 -0.0960 0.0073
H 2.7508 0.1307 1.5499
H 0.3751 -1.4974 1.1188
N -0.6899 1.0596 -0.6863
C -2.3701 -0.5944 0.0648
H 3.1260 0.9531 0.0296

Structure: Cn1cnc(CO)c1